## Bonds broken and formed (calculated, isolated molecules, 298.15 K, bond dissociation enthalpies in kcal/mol, machine-learned potential, ±0.5 kcal/mol)

CP(C)NC(N)=S + O (water) → CP(C)NC(=S)NO + [H][H] (hydrogen); broken N-H in CP(C)NC(N)=S 92.4, O-H in O (water) 118.6; formed N-O in CP(C)NC(=S)NO 50.4, H-H in [H][H] (hydrogen) 104.1; ΔH 211.0 - 154.5 = 56.5 kcal/mol

NCc1ccc(S)nc1 + ClCl (chlorine) → Cl (hydrogen chloride) + NCc1cnc(S)cc1Cl; broken H-C in NCc1ccc(S)nc1 112.5, Cl-Cl in ClCl (chlorine) 57.8; formed H-Cl in Cl (hydrogen chloride) 103.0, C-Cl in NCc1cnc(S)cc1Cl 96.8; ΔH 170.3 - 199.8 = -29.5 kcal/mol

CCCC=NCC + Br (hydrogen bromide) → CBr (bromomethane) + CCC=NCC; broken C-C in CCCC=NCC 89.9, Br-H in Br (hydrogen bromide) 87.2; formed C-Br in CBr (bromomethane) 70.2, C-H in CCC=NCC 102.2; ΔH 177.1 - 172.4 = 4.7 kcal/mol